Distorted molecules, calculated positions (Å) and forces (kJ/mol/Å, ±0.9). Atoms in the order of the SMILES, hydrogens last

# N#Cc1ccc(C/C=C\[SiH3])cc1

Energy above the relaxed shape: 99.0 kJ/mol

Positions:
N1 -0.967 4.737 2.955
C2 -0.948 3.679 2.479
C3 -0.758 2.444 1.866
C4 -0.141 2.279 0.642
C5 0.005 1.079 -0.068
C6 -0.525 -0.124 0.537
C7 -0.498 -1.437 -0.228
C8 1.031 -1.774 -0.314
C9 1.749 -1.986 -1.431
Si10 1.182 -1.772 -3.130
C11 -1.135 0.000 1.761
C12 -1.319 1.218 2.423
H13 0.313 3.148 0.127
H14 0.423 1.036 -1.006
H15 -0.861 -1.366 -1.162
H16 -0.968 -2.161 0.377
H17 1.474 -2.029 0.671
H18 2.709 -2.310 -1.320
H19 2.334 -1.286 -3.925
H20 -0.010 -0.794 -3.195
H21 0.684 -3.065 -3.785
H22 -1.705 -0.821 2.263
H23 -1.776 1.313 3.396

Forces:
N1 -24.4 -13.7 2.1
C2 42.9 136.8 50.0
C3 -120.0 -395.2 5.6
C4 150.2 106.9 -215.0
C5 -205.4 -120.6 376.3
C6 14.5 141.1 -181.3
C7 411.2 111.2 299.4
C8 -97.0 -115.1 56.1
C9 -237.7 75.4 71.0
Si10 -129.6 8.3 -149.1
C11 -178.1 -16.4 180.1
C12 146.2 194.1 -60.5
H13 -48.2 -32.9 54.9
H14 96.4 8.5 -177.6
H15 -155.0 28.2 -292.9
H16 -62.5 -101.0 35.7
H17 -17.8 44.3 -60.5
H18 250.1 -72.3 44.8
H19 -18.5 5.7 -2.2
H20 85.0 -53.0 -1.3
H21 32.8 64.8 43.0
H22 91.0 29.7 -74.0
H23 -26.3 -35.0 -4.7

Bond to hydrogen, length, relaxed length, force on H away from its neighbour:
C4–H13 1.107 1.080 -71.1
C5–H14 1.028 1.082 200.9
C7–H15 1.005 1.090 330.3
C7–H16 1.054 1.092 117.7
C8–H17 1.110 1.087 -71.0
C9–H18 1.019 1.086 263.4
Si10–H19 1.482 1.476 -11.3
Si10–H20 1.543 1.477 -99.2
Si10–H21 1.533 1.475 -83.7
C11–H22 1.118 1.082 -101.4
C12–H23 1.079 1.080 3.8

# COc1ccc(/C=N\CCC(C)=O)cc1

Energy above the relaxed shape: 783.5 kJ/mol

Positions:
C1 0.422 -4.924 -0.965
O2 -0.601 -4.607 -0.268
C3 -1.105 -3.339 -0.196
C4 -0.151 -2.419 -1.038
C5 -0.743 -1.010 -1.028
C6 -1.606 -0.420 -0.222
C7 -2.119 0.967 -0.038
N8 -1.347 1.990 0.044
C9 0.038 1.952 -0.120
C10 0.528 3.092 0.532
C11 2.013 3.341 0.608
C12 2.685 4.464 1.232
O13 2.723 2.506 0.026
C14 -2.505 -1.567 0.459
C15 -2.068 -2.881 0.245
H16 0.539 -6.110 -0.801
H17 1.365 -4.542 -0.565
H18 0.368 -4.742 -1.996
H19 0.670 -2.667 -1.550
H20 0.235 -0.255 -1.447
H21 -3.141 0.865 -0.012
H22 0.494 1.133 0.373
H23 0.496 2.061 -1.114
H24 0.162 4.037 0.280
H25 0.194 3.039 1.627
H26 2.084 4.693 2.285
H27 2.425 5.384 0.768
H28 3.677 4.300 1.299
H29 -3.297 -1.132 0.934
H30 -2.567 -3.604 0.952

Forces:
C1 485.0 -463.9 -53.0
O2 -661.5 54.7 460.2
C3 2036.0 -376.5 -1235.3
C4 -850.8 343.9 428.5
C5 948.6 -73.5 -284.9
C6 -531.1 -382.2 294.1
C7 480.3 -123.1 -66.5
N8 -388.9 6.9 -89.5
C9 103.8 -127.7 -154.9
C10 206.0 347.7 570.1
C11 68.6 -333.9 -233.8
C12 -517.1 168.5 344.0
O13 -28.3 59.4 50.8
C14 503.1 321.0 -395.5
C15 -1648.5 475.9 1078.4
H16 -16.0 234.9 -66.8
H17 17.2 34.4 -11.9
H18 -19.2 34.9 -154.9
H19 262.9 -67.9 -171.5
H20 -313.9 -182.8 50.6
H21 -240.4 131.2 56.9
H22 44.6 -135.1 6.1
H23 -98.6 -83.4 -40.7
H24 -128.8 131.8 -100.2
H25 37.4 16.2 -99.5
H26 191.0 -79.4 -199.5
H27 9.6 77.2 -92.3
H28 295.4 -36.6 48.0
H29 -217.7 -12.1 153.4
H30 -28.8 39.6 -90.5

Bond to hydrogen, length, relaxed length, force on H away from its neighbour:
C1–H16 1.203 1.084 -242.2
C1–H17 1.093 1.091 22.5
C1–H18 1.048 1.091 159.4
C4–H19 0.999 1.079 320.9
C5–H20 1.305 1.079 -357.3
C7–H21 1.027 1.090 227.5
C9–H22 1.059 1.092 126.5
C9–H23 1.100 1.092 -12.5
C10–H24 1.044 1.093 188.6
C10–H25 1.146 1.093 -106.7
C12–H26 1.234 1.090 -278.0
C12–H27 1.063 1.090 104.8
C12–H28 1.008 1.086 299.9
C14–H29 1.021 1.082 235.1
C15–H30 1.128 1.080 -69.4

# CC(=O)CCC(=O)/C=C\N(C)C

Energy above the relaxed shape: 23.7 kJ/mol

Positions:
C1 2.634 -2.745 0.390
C2 2.458 -1.220 0.393
O3 2.165 -0.661 1.428
C4 2.678 -0.444 -0.891
C5 1.885 0.847 -0.902
C6 0.394 0.564 -0.814
O7 -0.012 -0.592 -0.891
C8 -0.467 1.725 -0.704
C9 -1.772 1.757 -0.304
N10 -2.460 0.862 0.428
C11 -3.902 0.933 0.489
C12 -1.821 -0.202 1.172
H13 1.829 -3.116 -0.298
H14 3.576 -2.954 -0.187
H15 2.609 -3.149 1.304
H16 3.750 -0.239 -0.963
H17 2.411 -1.075 -1.737
H18 2.081 1.421 -1.811
H19 2.166 1.476 -0.058
H20 -0.059 2.662 -1.059
H21 -2.349 2.644 -0.541
H22 -4.237 0.875 1.524
H23 -4.239 1.872 0.058
H24 -4.362 0.114 -0.069
H25 -2.436 -0.414 2.046
H26 -0.837 0.127 1.497
H27 -1.688 -1.104 0.578

Forces:
C1 26.5 213.1 -543.0
C2 -0.5 -75.4 74.8
O3 -3.5 26.9 -3.5
C4 5.3 -21.7 -2.7
C5 0.4 -2.8 3.6
C6 -1.3 3.2 0.7
O7 -0.9 -2.3 -0.8
C8 0.2 2.1 -0.9
C9 -0.1 -4.2 2.4
N10 1.9 -0.5 -1.4
C11 1.8 -1.0 0.0
C12 -4.5 0.9 -1.1
H13 48.4 5.9 77.7
H14 -63.9 -6.1 74.7
H15 -9.0 -137.2 320.1
H16 -1.5 -0.6 0.3
H17 -0.3 -0.7 -2.2
H18 0.6 -2.2 0.6
H19 -0.1 0.2 0.1
H20 0.2 -1.2 0.5
H21 -1.4 2.1 -0.5
H22 -0.6 0.1 0.7
H23 -0.6 0.6 -0.4
H24 -0.1 0.5 0.1
H25 0.4 0.0 -0.3
H26 2.6 1.2 0.6
H27 0.1 -0.9 -0.3

Bond to hydrogen, length, relaxed length, force on H away from its neighbour:
C1–H13 1.122 1.090 -84.3
C1–H14 1.124 1.091 -90.7
C1–H15 1.000 1.086 348.4
C4–H16 1.094 1.094 -1.6
C4–H17 1.089 1.089 2.2
C5–H18 1.093 1.093 -1.5
C5–H19 1.089 1.089 0.2
C8–H20 1.082 1.082 -1.1
C9–H21 1.084 1.084 2.6
C11–H22 1.089 1.089 0.8
C11–H23 1.087 1.087 0.9
C11–H24 1.093 1.093 -0.4
C12–H25 1.090 1.090 -0.5
C12–H26 1.087 1.087 2.9
C12–H27 1.088 1.088 0.9

# C#CCO/C=C/Br

Energy above the relaxed shape: 248.8 kJ/mol

Positions:
C1 -1.626 -0.750 1.774
C2 -0.575 -0.711 1.197
C3 0.986 -0.785 0.676
O4 1.293 0.642 0.254
C5 0.795 1.106 -0.757
C6 -0.253 0.687 -1.496
Br7 -0.768 1.581 -2.990
H8 -2.576 -0.891 2.052
H9 0.820 -1.310 -0.225
H10 1.629 -0.867 1.320
H11 1.220 2.195 -1.009
H12 -0.678 -0.372 -1.272

Forces:
C1 193.4 8.8 -95.2
C2 413.7 -43.4 -17.9
C3 -1081.6 524.3 -603.9
O4 310.0 -423.4 591.8
C5 -255.2 557.7 -603.8
C6 42.6 -308.5 169.3
Br7 -51.1 53.9 -104.1
H8 -271.3 -18.1 100.5
H9 109.0 -119.9 -64.7
H10 633.3 -209.2 658.3
H11 -78.8 -233.8 43.4
H12 35.9 211.6 -73.7

Bond to hydrogen, length, relaxed length, force on H away from its neighbour:
C1–H8 1.000 1.060 288.3
C3–H9 1.056 1.093 97.7
C3–H10 0.914 1.087 928.4
C5–H11 1.196 1.079 -250.1
C6–H12 1.163 1.075 -220.0